Geometry (calculated, isolated molecules, Å, at the energy minimum)

47
C18H25N2OP
N 1.1080 1.6616 0.1473
C 0.1556 2.7053 2.5679
H 1.3056 -1.0095 2.0532
H -1.8969 -4.1627 -2.4089
H -0.7062 -4.0939 -3.7202
C -0.0624 4.9267 1.4666
H 0.0229 -0.0092 -1.4865
C -2.5476 -2.3382 0.5893
C 1.3357 -0.5680 1.0522
H 1.2770 3.3312 -1.8091
C 0.4973 1.3866 2.4534
H 3.4440 -0.2064 1.2673
H 0.3625 -3.1812 1.3977
C 0.5744 -2.8532 0.3775
C 0.3530 -1.0239 -1.2818
H 1.0535 -3.4191 -2.0899
H 0.4004 0.7076 3.2876
H 3.1004 -1.6786 0.3699
H -3.4896 -2.0971 1.0851
O -0.1898 -3.6778 -0.4795
C 0.2710 -1.3537 0.2167
H 2.8858 -0.0943 -0.3932
H -1.5580 1.2828 0.1998
H -2.1879 0.1230 -0.9848
N -0.3789 -1.9596 -2.1287
H 1.6383 -3.0305 0.1818
H -0.2092 3.1088 3.5037
H -3.1265 0.5204 0.4597
H -2.7296 -2.4196 -0.4811
H 1.3998 -1.0757 -1.5921
H -1.3772 -1.8499 -1.9987
C 0.7660 2.9774 0.2448
C 0.2769 3.5523 1.4426
C -0.8426 -4.2856 -2.6588
H -0.5553 -5.3094 -2.4328
C 0.9027 3.7913 -0.9057
C 0.9690 0.8940 1.2080
C 2.7747 -0.6536 0.5320
H 0.6701 5.7357 -1.7387
H -0.1817 6.7427 0.3611
C 0.5649 5.1192 -0.8570
C 0.0785 5.6941 0.3396
H -2.2038 -3.3019 0.9541
C -0.0141 -3.3206 -1.8507
C -2.1177 0.3570 0.0788
H -0.4339 5.3581 2.3869
P -1.3790 -1.0021 1.0736

Structure: C[C@H]1NC[C@@]([C@@H](C)c2ccc3ccccc3n2)(P(C)C)CO1

37
C11H17N5O3S
O -0.1973 -3.6062 -1.8344
N -1.4314 2.9155 2.4897
C 0.2194 1.5453 1.3361
H 3.0095 0.2102 -1.9173
C 0.8900 -0.3226 -0.2205
H 1.9104 2.7859 1.8535
C 3.2775 -0.3806 -1.0422
H -1.2571 0.3637 -2.6952
H 1.9672 1.1367 2.4985
H 0.1718 -0.5373 1.7942
H -4.7910 -2.0562 -0.5286
H -1.0704 -0.0508 0.6412
C -0.5872 1.8568 2.5822
C -0.0256 0.0960 0.9239
H -2.5800 -3.2507 -0.8028
C 1.7065 1.7413 1.6197
C -1.7128 -1.5201 -1.7390
N -4.1559 -0.3165 -1.3794
N 0.6892 -1.7405 -0.5373
O 0.5276 -1.5045 -2.9815
H 3.4306 1.6254 0.5356
H -2.0242 3.1183 3.2741
C -2.7249 -2.2333 -1.1366
S -0.0801 -2.1879 -1.8910
C -1.9983 -0.2255 -2.1733
H -1.6028 3.3739 1.6161
C 2.3565 -0.0479 0.1134
H -0.0635 2.2110 0.5173
N -3.1797 0.3579 -1.9858
H 0.6600 0.2499 -1.1220
C -3.9420 -1.5714 -0.9890
H 3.2100 -1.4340 -1.3023
N 2.4578 1.3718 0.4293
H 2.6166 -0.6739 0.9844
O -0.4632 1.2068 3.6039
H 0.4756 -2.3486 0.2415
H 4.3112 -0.1579 -0.7766

Structure: C[C@H]1NC[C@H](C(N)=O)C[C@@H]1NS(=O)(=O)c1ccnnc1